Computed bond strengths (isolated molecules, 298.15 K, some bonds left out, from a machine-learned potential, ±0.5 kcal/mol)

CSc1cccc2cc(C(N)=O)[nH]c12

| bond | radicals formed | bond dissociation enthalpy (kcal/mol) |
| --- | --- | --- |
| C-S | [CH3] (methyl radical) + NC(=O)c1cc2cccc([S])c2[nH]1 | 63.9 |
| C-C | CSc1cccc2c[c][nH]c12 + N[C]=O | 110.5 |
| C-N | CSc1cccc2cc([C]=O)[nH]c12 + [NH2] (amino radical) | 100.1 |
| C-H | [CH2]Sc1cccc2cc(C(N)=O)[nH]c12 + [H] (hydrogen atom) | 94.0 |
| C-H | CSc1[c]ccc2cc(C(N)=O)[nH]c12 + [H] (hydrogen atom) | 113.8 |
| C-H | CSc1c[c]cc2cc(C(N)=O)[nH]c12 + [H] (hydrogen atom) | 113.0 |
| C-H | CSc1cc[c]c2cc(C(N)=O)[nH]c12 + [H] (hydrogen atom) | 113.3 |
| C-H | CSc1cccc2[c]c(C(N)=O)[nH]c12 + [H] (hydrogen atom) | 118.9 |
| N-H | CSc1cccc2cc(C([NH])=O)[nH]c12 + [H] (hydrogen atom) | 110.9 |
| N-H | CSc1cccc2c1[N]C(C(N)=O)=C2 + [H] (hydrogen atom) | 91.8 |

COC(Cl)CCC1CC1

| bond | radicals formed | bond dissociation enthalpy (kcal/mol) |
| --- | --- | --- |
| C-O | [CH3] (methyl radical) + [O]C(Cl)CCC1CC1 | 84.2 |
| C-O | C[O] (methoxy radical) + Cl[CH]CCC1CC1 | 88.5 |
| C-Cl | CO[CH]CCC1CC1 + [Cl] (chlorine atom) | 85.3 |
| C-C | CO[CH]Cl + [CH2]CC1CC1 | 89.7 |
| C-C | [CH2]C(Cl)OC + [CH2]C1CC1 | 87.5 |
| C-C | [CH2]CC(Cl)OC + [CH]1CC1 | 98.9 |
| C-H | [CH2]OC(Cl)CCC1CC1 + [H] (hydrogen atom) | 98.7 |
| C-H | CO[C](Cl)CCC1CC1 + [H] (hydrogen atom) | 96.2 |
| C-H | COC(Cl)[CH]CC1CC1 + [H] (hydrogen atom) | 98.7 |
| C-H | COC(Cl)C[CH]C1CC1 + [H] (hydrogen atom) | 97.4 |
| C-H | COC(Cl)CC[C]1CC1 + [H] (hydrogen atom) | 106.1 |
| C-H | COC(Cl)CCC1[CH]C1 + [H] (hydrogen atom) | 109.0 |

O=C1CC(CCO)C(=O)N1

| bond | radicals formed | bond dissociation enthalpy (kcal/mol) |
| --- | --- | --- |
| C-C | O=C1[CH]CC(=O)N1 + [CH2]CO | 85.8 |
| C-C | [CH2]C1CC(=O)NC1=O + [CH2]O | 88.5 |
| C-O | [CH2]CC1CC(=O)NC1=O + [OH] (hydroxyl radical) | 95.4 |
| C-H | O=C1[CH]C(CCO)C(=O)N1 + [H] (hydrogen atom) | 95.0 |
| C-H | O=C1C[C](CCO)C(=O)N1 + [H] (hydrogen atom) | 89.7 |
| C-H | O=C1CC([CH]CO)C(=O)N1 + [H] (hydrogen atom) | 98.5 |
| C-H | O=C1CC(C[CH]O)C(=O)N1 + [H] (hydrogen atom) | 92.8 |
| O-H | [O]CCC1CC(=O)NC1=O + [H] (hydrogen atom) | 106.7 |
| N-H | O=C1CC(CCO)C(=O)[N]1 + [H] (hydrogen atom) | 122.5 |

CP(C)(=O)CC(=O)NCS

| bond | radicals formed | bond dissociation enthalpy (kcal/mol) |
| --- | --- | --- |
| C-P | [CH3] (methyl radical) + C[P](=O)CC(=O)NCS | 87.6 |
| C-P | C[P](C)=O + [CH2]C(=O)NCS | 86.5 |
| C-C | [CH2]P(C)(C)=O + O=[C]NCS | 94.1 |
| C-N | CP(C)(=O)C[C]=O + [NH]CS | 102.1 |
| C-N | CP(C)(=O)CC([NH])=O + [CH2]S | 93.6 |
| C-S | [CH2]NC(=O)CP(C)(C)=O + [SH] (sulfanyl radical) | 69.3 |
| C-H | [CH2]P(C)(=O)CC(=O)NCS + [H] (hydrogen atom) | 103.1 |
| C-H | CP(C)(=O)[CH]C(=O)NCS + [H] (hydrogen atom) | 97.7 |
| N-H | CP(C)(=O)CC(=O)[N]CS + [H] (hydrogen atom) | 111.4 |
| C-H | CP(C)(=O)CC(=O)N[CH]S + [H] (hydrogen atom) | 92.7 |
| S-H | CP(C)(=O)CC(=O)NC[S] + [H] (hydrogen atom) | 88.3 |

CSc1cc(C(N)=O)oc1OC(C)=O

| bond | radicals formed | bond dissociation enthalpy (kcal/mol) |
| --- | --- | --- |
| C-S | [CH3] (methyl radical) + CC(=O)Oc1oc(C(N)=O)cc1[S] | 66.1 |
| C-S | C[S] + CC(=O)Oc1[c]cc(C(N)=O)o1 | 94.7 |
| C-C | CSc1c[c]oc1OC(C)=O + N[C]=O | 110.0 |
| C-N | CSc1cc([C]=O)oc1OC(C)=O + [NH2] (amino radical) | 100.3 |
| C-O | CSc1[c]oc(C(N)=O)c1 + CC([O])=O | 108.1 |
| C-O | CSc1cc(C(N)=O)oc1[O] + C[C]=O (acetyl radical) | 50.5 |
| C-C | CSc1cc(C(N)=O)oc1O[C]=O + [CH3] (methyl radical) | 96.4 |
| C-H | [CH2]Sc1cc(C(N)=O)oc1OC(C)=O + [H] (hydrogen atom) | 95.9 |
| C-H | CSc1[c]c(C(N)=O)oc1OC(C)=O + [H] (hydrogen atom) | 121.7 |
| N-H | CSc1cc(C([NH])=O)oc1OC(C)=O + [H] (hydrogen atom) | 113.7 |
| C-H | [CH2]C(=O)Oc1oc(C(N)=O)cc1SC + [H] (hydrogen atom) | 98.7 |

CP(C)C(N)CC(F)(F)F

| bond | radicals formed | bond dissociation enthalpy (kcal/mol) |
| --- | --- | --- |
| C-P | [CH3] (methyl radical) + C[P]C(N)CC(F)(F)F | 75.1 |
| C-P | C[P]C + N[CH]CC(F)(F)F | 62.8 |
| C-N | CP(C)[CH]CC(F)(F)F + [NH2] (amino radical) | 79.8 |
| C-C | CP(C)[CH]N + [CH2]C(F)(F)F | 80.6 |
| C-C | [CH2]C(N)P(C)C + F[C](F)F | 98.6 |
| C-F | CP(C)C(N)C[C](F)F + [F] (fluorine atom) | 127.5 |
| C-H | [CH2]P(C)C(N)CC(F)(F)F + [H] (hydrogen atom) | 96.7 |
| C-H | CP(C)[C](N)CC(F)(F)F + [H] (hydrogen atom) | 86.1 |
| N-H | CP(C)C([NH])CC(F)(F)F + [H] (hydrogen atom) | 97.6 |
| C-H | CP(C)C(N)[CH]C(F)(F)F + [H] (hydrogen atom) | 99.7 |

O=C(O)CNB(O)O

| bond | radicals formed | bond dissociation enthalpy (kcal/mol) |
| --- | --- | --- |
| C-O | O=[C]CNB(O)O + [OH] (hydroxyl radical) | 110.5 |
| C-C | O=[C]O + [CH2]NB(O)O | 85.6 |
| C-N | [CH2]C(=O)O + [NH]B(O)O | 92.9 |
| B-N | [NH]CC(=O)O + O[B]O | 124.4 |
| B-O | O=C(O)CN[B]O + [OH] (hydroxyl radical) | 145.3 |
| O-H | [O]C(=O)CNB(O)O + [H] (hydrogen atom) | 111.7 |
| C-H | O=C(O)[CH]NB(O)O + [H] (hydrogen atom) | 80.9 |
| N-H | O=C(O)C[N]B(O)O + [H] (hydrogen atom) | 110.3 |
| O-H | [O]B(O)NCC(=O)O + [H] (hydrogen atom) | 117.7 |